**Conformers (computed, isolated molecules, atoms numbered as in the SMILES, hydrogens last, from a machine-learned potential, ±0.4 kJ/mol)**

O=C(CC1CCC1)/N=C\[N+](=O)[O-]:

conformer	shape	ΔE (kJ/mol)
1	O1-C2-C3-C4 15°; C2-C3-C4-C5 70°; O1-C2-N8-C9 -88°; N8-C9-N10-O11 168°	0.0
2	O1-C2-C3-C4 5°; C2-C3-C4-C5 -71°; O1-C2-N8-C9 -88°; N8-C9-N10-O11 -13°	1.5
3	O1-C2-C3-C4 -81°; C2-C3-C4-C5 -176°; O1-C2-N8-C9 -90°; N8-C9-N10-O11 168°	3.9
4	O1-C2-C3-C4 -91°; C2-C3-C4-C5 170°; O1-C2-N8-C9 -89°; N8-C9-N10-O11 167°	4.1

O=C(CC1CCC1)/N=C/c1ccc(Cl)cc1:

conformer	shape	ΔE (kJ/mol)
1	O1-C2-C3-C4 1°; C2-C3-C4-C5 -70°; O1-C2-N8-C9 -43°; N8-C9-C10-C11 180°	0.0
2	O1-C2-C3-C4 95°; C2-C3-C4-C5 -66°; O1-C2-N8-C9 40°; N8-C9-C10-C11 -1°	1.4
3	O1-C2-C3-C4 -92°; C2-C3-C4-C5 -71°; O1-C2-N8-C9 -42°; N8-C9-C10-C11 0°	2.0
4	O1-C2-C3-C4 123°; C2-C3-C4-C5 74°; O1-C2-N8-C9 -45°; N8-C9-C10-C11 -178°	2.2

O=C(C[C@H]1CO1)/N=C/C(F)(F)F:

conformer	shape	ΔE (kJ/mol)
1	O1-C2-C3-C4 80°; C2-C3-C4-C5 -40°; O1-C2-N7-C8 -79°; N7-C8-C9-F10 1°	0.0
2	O1-C2-C3-C4 146°; C2-C3-C4-C5 -125°; O1-C2-N7-C8 -73°; N7-C8-C9-F10 -3°	3.3
3	O1-C2-C3-C4 -23°; C2-C3-C4-C5 -149°; O1-C2-N7-C8 57°; N7-C8-C9-F10 3°	5.0
4	O1-C2-C3-C4 -1°; C2-C3-C4-C5 94°; O1-C2-N7-C8 1°; N7-C8-C9-F10 119°	12.1